Computed reaction energies (isolated molecules, 298.15 K, from a machine-learned potential, ±2 kJ/mol)

reaction: reaction enthalpy (kJ/mol) | ΔG (kJ/mol)
CC(C)(C)CN=C=O + C (methane) → CC(C)C (isobutane) + CCN=C=O: 24.9 | 16.7
CC(C)CN=C=O + ClCl (chlorine) → CC(C)(Cl)CN=C=O + Cl (hydrogen chloride): -138.7 | -133.5
CCN=C=O + C (methane) → CC (ethane) + CN=C=O: 18.9 | 14.4
CN(C)CN=C=O + ClCl (chlorine) → CN(C)C(Cl)N=C=O + Cl (hydrogen chloride): -136.6 | -134.1
CS(=O)(=O)CN=C=O + ClCl (chlorine) → CS(=O)(=O)C(Cl)N=C=O + Cl (hydrogen chloride): -101.8 | -98.4
CS(=O)CN=C=O + ClCl (chlorine) → O=C=NCS(=O)CCl + Cl (hydrogen chloride): -104.8 | -102.4